Calculated tautomeric equilibria (gas phase, 298.15 K, from a machine-learned potential, ±0.4 kcal/mol)

tautomer A: tautomer B | ΔH (A to B) (kcal/mol) | ΔG (A to B) (kcal/mol)
- CC(=O)OCC(F)(F)F: C=C(O)OCC(F)(F)F | 26.2 | 26.8
- CC(=O)OCC(F)F: C=C(O)OCC(F)F | 26.4 | 26.7